**Computed geometry (isolated molecules, Å, at the energy minimum)**

C#C[C@H]1C(=O)N[C@H]1C1CC1, C8H9NO:

19
C#C[C@H]1C(=O)N[C@H]1C1CC1 C8H9NO
C 2.4460 0.8456 1.6575
C 2.0304 0.3788 0.6273
C 1.5222 -0.1982 -0.5991
C 1.5010 -1.7511 -0.6782
O 2.3238 -2.6201 -0.6167
N 0.1506 -1.7466 -0.8702
C -0.0323 -0.2960 -0.7694
C -0.8830 0.1650 0.3658
C -1.4843 1.5370 0.2953
C -2.3606 0.3264 0.1340
H 2.8232 1.2551 2.5612
H 2.0163 0.2309 -1.4693
H -0.5034 -2.5026 -0.9862
H -0.3778 0.1504 -1.7047
H -0.5714 -0.1843 1.3406
H -1.2783 2.1267 -0.5861
H -1.5556 2.1002 1.2120
H -2.7384 0.1114 -0.8554
H -3.0284 0.0713 0.9416

Rotational constants (GHz): 2.026, 1.082, 0.770

C#C[C@H]1C(=O)N[C@@H]1C1CC1, C8H9NO:

19
C#C[C@H]1C(=O)N[C@@H]1C1CC1 C8H9NO
C -1.6449 -0.1935 -3.1165
C -0.7178 -0.1280 -2.3494
C 0.3874 -0.0253 -1.4203
C 1.2514 1.2643 -1.5057
O 1.9036 1.8014 -2.3554
N 0.9814 1.5582 -0.2002
C 0.0639 0.4382 0.0343
C 0.4427 -0.4876 1.1412
C -0.6077 -1.4133 1.6843
C -0.1287 -0.2544 2.5125
H -2.4528 -0.2537 -3.8025
H 1.0083 -0.9204 -1.4377
H 1.2316 2.3555 0.3605
H -0.9752 0.7575 0.1369
H 1.4564 -0.8639 1.0910
H -1.5959 -1.3474 1.2529
H -0.3030 -2.4060 1.9751
H 0.4999 -0.4644 3.3634
H -0.8004 0.5829 2.6358

Rotational constants (GHz): 2.048, 0.971, 0.709